Electron affinities of radicals, calculated (isolated molecules, 298.15 K, ±0.02 eV)

radical	anion	electron affinity (eV)
O=C([CH]S)Nc1cccc(F)c1	O=C([CH-]S)Nc1cccc(F)c1	2.217
O=C(C[S])Nc1cccc(F)c1	O=C(C[S-])Nc1cccc(F)c1	2.985
O=C(CS)[N]c1cccc(F)c1	O=C(CS)[N-]c1cccc(F)c1	3.192
[NH]C(=O)c1cccc(CO)n1	[NH-]C(=O)c1cccc(CO)n1	3.213
NC(=O)c1cccc(C[O])n1	NC(=O)c1cccc(C[O-])n1	2.478
CC1S[N]CC1C#N	CC1S[N-]CC1C#N	1.328
CC1SNC[C]1C#N	CC1SNC[C-]1C#N	1.967
[CH2]S(=O)CC(N)C#N	[CH2-]S(=O)CC(N)C#N	2.374
CS(=O)[CH]C(N)C#N	CS(=O)[CH-]C(N)C#N	2.376
CS(=O)C[C](N)C#N	CS(=O)C[C-](N)C#N	1.470
CS(=O)CC([NH])C#N	CS(=O)CC([NH-])C#N	2.074
Cc1cc([NH])[nH]n1	Cc1cc([NH-])[nH]n1	1.562